## Acidities (calculated, gas phase, 298.15 K, ±0.5 kcal/mol)

### CN(C)C1NCCC2SCC21

| ion formed | atom | deprotonation enthalpy (kcal/mol) |
| --- | --- | --- |
| CN(C)C1[N-]CCC2SCC21 | N | 378.8 |

### CN(C)C1NCNC2CCC21

| ion formed | atom | deprotonation enthalpy (kcal/mol) |
| --- | --- | --- |
| CN(C)C1[N-]CNC2CCC21 | N | 380.0 |
| CN(C)C1NC[N-]C2CCC21 | N | 381.8 |

### CN(C)C1OCCCCC1CO

| ion formed | atom | deprotonation enthalpy (kcal/mol) |
| --- | --- | --- |
| CN(C)C1OCCCCC1C[O-] | O | 371.6 |

### CN(C)CC(=NO)c1cc[nH]c1

| ion formed | atom | deprotonation enthalpy (kcal/mol) |
| --- | --- | --- |
| CN(C)CC(=NO)c1cc[n-]c1 | N | 347.3 |
| CN(C)CC(=N[O-])c1cc[nH]c1 | O | 358.7 |

### CN(C)CC(=O)C1CCCN1

| ion formed | atom | deprotonation enthalpy (kcal/mol) |
| --- | --- | --- |
| CN(C)[CH-]C(=O)C1CCCN1 | C | 358.9 |
| CN(C)CC(=O)[C-]1CCCN1 | C | 364.1 |

### CN(C)CC(=O)Nc1nnc(F)o1

| ion formed | atom | deprotonation enthalpy (kcal/mol) |
| --- | --- | --- |
| CN(C)CC(=O)[N-]c1nnc(F)o1 | N | 332.2 |
| CN(C)[CH-]C(=O)Nc1nnc(F)o1 | C | 354.5 |